**Bonds broken and formed, computed (isolated molecules, 298.15 K, bond dissociation enthalpies in kJ/mol, machine-learned potential, ±2 kJ/mol)**

NCC1CCN([N+](=O)[O-])CC1 + BrBr -> O=[N+]([O-])N1CCC(Br)CC1 + NCBr
Broken: C-C in NCC1CCN([N+](=O)[O-])CC1 341.5, Br-Br in BrBr 192.5
Formed: C-Br in O=[N+]([O-])N1CCC(Br)CC1 299.0, C-Br in NCBr 285.1
ΔH = 534.0 - 584.1 = -50.1 kJ/mol